Calculated bonds broken and formed (gas phase, 298.15 K, bond dissociation enthalpies in kcal/mol, ±0.5 kcal/mol)

COC1CC1S(C)(=O)=O + N → CN + CS(=O)(=O)C1CC1O
Broken: C-O in COC1CC1S(C)(=O)=O 75.0, N-H in N 107.2
Formed: C-N in CN 84.2, O-H in CS(=O)(=O)C1CC1O 97.0
ΔH = 182.2 - 181.2 = 1.0 kcal/mol